Computed conformers (gas phase, atoms numbered as in the SMILES, hydrogens last, machine-learned potential, ±0.4 kJ/mol):

C1CSCC[C@H]2CCCSCC[C@@H]2C1

{"conformer": "1", "shape": "differs in other angles", "energy_above_the_lowest_kj_per_mol": 0.0}
{"conformer": "2", "shape": "differs in other angles", "energy_above_the_lowest_kj_per_mol": 1.0}
{"conformer": "3", "shape": "differs in other angles", "energy_above_the_lowest_kj_per_mol": 2.6}
{"conformer": "4", "shape": "differs in other angles", "energy_above_the_lowest_kj_per_mol": 7.6}
{"conformer": "5", "shape": "differs in other angles", "energy_above_the_lowest_kj_per_mol": 11.4}

O=C(O)C[C@H]1C=CCC1

{"conformer": "1", "shape": "O1-C2-O3-H10 -1°; O1-C2-C4-C5 -9°; C2-C4-C5-C6 177°", "energy_above_the_lowest_kj_per_mol": 0.0}
{"conformer": "2", "shape": "O1-C2-O3-H10 0°; O1-C2-C4-C5 7°; C2-C4-C5-C6 68°", "energy_above_the_lowest_kj_per_mol": 0.0}
{"conformer": "3", "shape": "O1-C2-O3-H10 -1°; O1-C2-C4-C5 -8°; C2-C4-C5-C6 175°", "energy_above_the_lowest_kj_per_mol": 0.6}
{"conformer": "4", "shape": "O1-C2-O3-H10 1°; O1-C2-C4-C5 -94°; C2-C4-C5-C6 66°", "energy_above_the_lowest_kj_per_mol": 3.2}
{"conformer": "5", "shape": "O1-C2-O3-H10 1°; O1-C2-C4-C5 -72°; C2-C4-C5-C6 -54°", "energy_above_the_lowest_kj_per_mol": 4.0}

19
O=C(O)C[C@H]1C=CCC1 conformer 1, 0.0 kJ/mol
O 2.753 0.352 0.057
C 2.093 0.853 -0.815
O 2.639 1.315 -1.961
C 0.606 1.071 -0.786
C -0.072 0.386 0.388
C -1.551 0.669 0.465
C -2.255 -0.427 0.751
C -1.365 -1.629 0.922
C -0.032 -1.153 0.319
H 3.589 1.160 -1.888
H 0.445 2.152 -0.759
H 0.190 0.725 -1.735
H 0.415 0.732 1.305
H -1.965 1.661 0.345
H -3.325 -0.453 0.898
H -1.752 -2.521 0.429
H -1.263 -1.873 1.983
H 0.842 -1.568 0.815
H 0.008 -1.451 -0.731

19
O=C(O)C[C@H]1C=CCC1 conformer 2, 0.0 kJ/mol
O 2.598 -0.940 -0.830
C 1.938 -0.208 -1.521
O 2.450 0.423 -2.599
C 0.484 0.119 -1.328
C -0.092 -0.438 -0.037
C 0.459 0.200 1.214
C -0.504 0.469 2.098
C -1.858 0.045 1.595
C -1.604 -0.171 0.093
H 3.375 0.154 -2.656
H -0.050 -0.276 -2.196
H 0.372 1.204 -1.369
H 0.115 -1.511 -0.008
H 1.517 0.354 1.370
H -0.341 0.887 3.081
H -2.171 -0.879 2.087
H -2.637 0.784 1.784
H -2.210 -0.968 -0.335
H -1.843 0.751 -0.442

19
O=C(O)C[C@H]1C=CCC1 conformer 3, 0.6 kJ/mol
O 1.767 -0.782 2.060
C 0.810 -1.406 1.683
O 0.231 -2.366 2.437
C 0.117 -1.253 0.358
C 0.623 -0.058 -0.443
C -0.023 -0.029 -1.806
C -0.952 0.923 -1.899
C -1.070 1.715 -0.624
C 0.190 1.295 0.157
H 0.743 -2.411 3.254
H -0.958 -1.175 0.538
H 0.262 -2.187 -0.189
H 1.710 -0.127 -0.504
H 0.213 -0.745 -2.582
H -1.575 1.096 -2.765
H -1.106 2.791 -0.797
H -1.991 1.452 -0.097
H 0.030 1.240 1.233
H 0.979 2.026 -0.015

19
O=C(O)C[C@H]1C=CCC1 conformer 4, 3.2 kJ/mol
O 0.673 0.527 -3.047
C 0.789 -0.422 -2.315
O 1.873 -1.228 -2.345
C -0.181 -0.831 -1.245
C 0.221 -0.234 0.109
C 0.124 1.271 0.178
C -0.418 1.675 1.328
C -0.768 0.512 2.219
C -0.714 -0.678 1.248
H 2.457 -0.869 -3.026
H -1.168 -0.468 -1.527
H -0.197 -1.917 -1.174
H 1.250 -0.543 0.321
H 0.487 1.918 -0.608
H -0.556 2.707 1.618
H -1.742 0.617 2.697
H -0.030 0.413 3.020
H -0.391 -1.606 1.717
H -1.710 -0.842 0.832